Conformers, computed (isolated molecules, atoms numbered as in the SMILES, hydrogens last, machine-learned potential, ±0.1 kcal/mol)

Cc1cncc2cc(CC(=O)n3ncnn3)ccc12

conformer,shape,energy above the lowest (kcal/mol)
1,C7-C8-C9-C10 110°; C8-C9-C10-O11 95°; C9-C10-N12-N13 171°,0.00
2,C7-C8-C9-C10 110°; C8-C9-C10-O11 96°; C9-C10-N12-N13 170°,0.00
3,C7-C8-C9-C10 -70°; C8-C9-C10-O11 99°; C9-C10-N12-N13 170°,0.30
4,C7-C8-C9-C10 114°; C8-C9-C10-O11 98°; C9-C10-N12-N13 -11°,0.68
5,C7-C8-C9-C10 -70°; C8-C9-C10-O11 99°; C9-C10-N12-N13 -8°,1.12

Cc1cnccc1/C=N/c1cnc(CCO)c(F)c1

conformer,shape,energy above the lowest (kcal/mol)
1,C6-C7-C8-N9 -1°; C8-N9-C10-C11 -45°; N12-C13-C14-C15 -17°; C13-C14-C15-O16 67°; C14-C15-O16-H32 -63°; hydrogen bond O16-H···N12 2.09 Å,0.00
2,C6-C7-C8-N9 -4°; C8-N9-C10-C11 -46°; N12-C13-C14-C15 14°; C13-C14-C15-O16 -66°; C14-C15-O16-H32 63°; hydrogen bond O16-H···N12 2.09 Å,0.06
3,C6-C7-C8-N9 -2°; C8-N9-C10-C11 145°; N12-C13-C14-C15 16°; C13-C14-C15-O16 -68°; C14-C15-O16-H32 64°; hydrogen bond O16-H···N12 2.10 Å,0.36
4,C6-C7-C8-N9 -1°; C8-N9-C10-C11 43°; N12-C13-C14-C15 -96°; C13-C14-C15-O16 -179°; C14-C15-O16-H32 -66°,2.99

Cc1cnccc1/C=N\c1cnc(CCO)c(F)c1

conformer,shape,energy above the lowest (kcal/mol)
1,C6-C7-C8-N9 44°; C8-N9-C10-C11 57°; N12-C13-C14-C15 14°; C13-C14-C15-O16 -66°; C14-C15-O16-H32 64°; hydrogen bond O16-H···N12 2.10 Å,0.00
2,C6-C7-C8-N9 -45°; C8-N9-C10-C11 -57°; N12-C13-C14-C15 20°; C13-C14-C15-O16 -68°; C14-C15-O16-H32 62°; hydrogen bond O16-H···N12 2.08 Å,0.00
3,C6-C7-C8-N9 42°; C8-N9-C10-C11 60°; N12-C13-C14-C15 19°; C13-C14-C15-O16 -68°; C14-C15-O16-H32 63°; hydrogen bond O16-H···N12 2.09 Å,0.01
4,C6-C7-C8-N9 127°; C8-N9-C10-C11 136°; N12-C13-C14-C15 22°; C13-C14-C15-O16 -68°; C14-C15-O16-H32 62°; hydrogen bond O16-H···N12 2.08 Å,0.16
5,C6-C7-C8-N9 -129°; C8-N9-C10-C11 49°; N12-C13-C14-C15 20°; C13-C14-C15-O16 -68°; C14-C15-O16-H32 62°; hydrogen bond O16-H···N12 2.09 Å,0.22

Cc1cnccc1N(N)CCO

conformer,shape,energy above the lowest (kcal/mol)
1,C6-C7-N8-N9 -121°; C7-N8-N9-H19 90°; C7-N8-C10-C11 162°; N8-C10-C11-O12 -54°; C10-C11-O12-H25 33°,0.00
2,C6-C7-N8-N9 -15°; C7-N8-N9-H19 99°; C7-N8-C10-C11 -55°; N8-C10-C11-O12 -62°; C10-C11-O12-H25 169°; hydrogen bond N9-H···O12 2.13 Å,0.31
3,C6-C7-N8-N9 121°; C7-N8-N9-H19 156°; C7-N8-C10-C11 -72°; N8-C10-C11-O12 -59°; C10-C11-O12-H25 50°,0.74
4,C6-C7-N8-N9 120°; C7-N8-N9-H19 165°; C7-N8-C10-C11 -157°; N8-C10-C11-O12 -70°; C10-C11-O12-H25 -176°; hydrogen bond N9-H···O12 2.19 Å,1.24
5,C6-C7-N8-N9 12°; C7-N8-N9-H19 58°; C7-N8-C10-C11 62°; N8-C10-C11-O12 71°; C10-C11-O12-H25 -51°,1.55

Cc1cnccc1S(=O)(=O)c1cccc2c1ccc1ccccc12

conformer,shape,energy above the lowest (kcal/mol)
1,C6-C7-S8-O9 7°; C7-S8-C11-C12 118°,0.00
2,C6-C7-S8-O9 6°; C7-S8-C11-C12 118°,0.00
3,C6-C7-S8-O9 104°; C7-S8-C11-C12 111°,1.04
4,C6-C7-S8-O9 100°; C7-S8-C11-C12 111°,1.07

Cc1cncn1C#COCC(C)(C)F

conformer,shape,energy above the lowest (kcal/mol)
1,C8-O9-C10-C11 -178°; O9-C10-C11-C12 -63°,0.00
2,C8-O9-C10-C11 175°; O9-C10-C11-C12 63°,0.00
3,C8-O9-C10-C11 95°; O9-C10-C11-C12 -66°,0.13
4,C8-O9-C10-C11 -179°; O9-C10-C11-C12 -176°,0.20